## Calculated geometry and vibrations (isolated molecules, Å, at the energy minimum)

### CC(=O)[C@H](/C=C/N1CCCOC1)Oc1nnsn1, C10H14N4O3S

Vibrational wavenumbers, cm⁻¹: 26, 33, 42, 51, 72, 79, 98, 119, 132, 145, 197, 246, 256, 288, 306, 332, 343, 363, 428, 465, 502, 526, 540, 550, 610, 641, 651, 685, 741, 758, 802, 815, 848, 863, 887, 895, 924, 933, 962, 971, 994, 1006, 1035, 1049, 1095, 1106, 1130, 1152, 1157, 1194, 1206, 1218, 1236, 1258, 1277, 1296, 1312, 1326, 1355, 1371, 1373, 1387, 1391, 1396, 1410, 1429, 1433, 1476, 1485, 1498, 1520, 1527, 1535, 1548, 1704, 1791, 2994, 3020, 3027, 3044, 3059, 3062, 3072, 3096, 3117, 3119, 3131, 3159, 3166, 3197
Zero-point energy: 6.823 eV
Entropy at 298.15 K (vibrations below 60 cm^-1 counted as 60): 567.6 J/(mol K)
Rotational constants (GHz): 0.858, 0.149, 0.138

32
C10H14N4O3S
C -2.0711 -2.1004 -2.0193
C -2.1266 -0.6024 -1.9362
O -3.1489 0.0354 -2.0091
C -0.7765 0.0899 -1.7189
C -0.4785 0.1406 -0.2636
C 0.6169 -0.4524 0.2421
N 0.9454 -0.5549 1.5700
C 0.2234 0.2973 2.5078
C 0.9397 0.2751 3.8469
C 2.3779 0.7661 3.6809
O 2.9295 0.3834 2.4175
C 2.3260 -0.7888 1.9334
O -0.8260 1.4437 -2.2036
C -1.0739 1.5794 -3.4966
N -1.1257 0.4931 -4.3336
N -1.3603 0.8627 -5.5545
S -1.4957 2.5041 -5.5978
N -1.2521 2.7719 -4.0257
H -3.0674 -2.5155 -1.9071
H -1.6736 -2.3653 -3.0004
H -1.4004 -2.5065 -1.2633
H -0.0022 -0.4608 -2.2568
H -1.2056 0.6419 0.3599
H 1.3143 -0.9429 -0.4278
H -0.8054 -0.0531 2.6030
H 0.1903 1.3221 2.1188
H 0.4164 0.9126 4.5575
H 0.9204 -0.7370 4.2511
H 3.0111 0.3847 4.4859
H 2.4147 1.8538 3.6985
H 2.3860 -1.5766 2.6894
H 2.8780 -1.1013 1.0516

### C[S@](=O)[C@H]1[C@H]2C[C@H]21, C5H8OS

Vibrational wavenumbers, cm⁻¹: 62, 160, 196, 223, 278, 371, 409, 448, 667, 700, 757, 790, 860, 909, 938, 951, 971, 1011, 1043, 1109, 1123, 1130, 1177, 1194, 1205, 1325, 1329, 1373, 1455, 1473, 1522, 3040, 3116, 3126, 3144, 3158, 3202, 3258, 3272
Zero-point energy: 3.253 eV
Entropy at 298.15 K (vibrations below 60 cm^-1 counted as 60): 358.5 J/(mol K)
Rotational constants (GHz): 4.618, 1.626, 1.436

15
C5H8OS
C -0.2333 -1.9924 -1.1728
S -0.0233 -1.3996 0.5091
O -1.0900 -2.0335 1.3210
C -0.5836 0.2730 0.1516
C -0.2105 1.4011 1.0405
C 1.2644 1.4209 0.8256
C 0.3465 1.3207 -0.3531
H -1.2698 -1.8394 -1.4700
H 0.0008 -3.0537 -1.1690
H 0.4489 -1.4557 -1.8300
H -1.6016 0.2620 -0.2284
H -0.8539 2.1520 1.4591
H 1.8562 0.5607 1.1128
H 1.7516 2.3765 0.9695
H 0.1976 2.0073 -1.1661

### CC(C)C/C(=N\O)C(N)=O, C6H12N2O2

Vibrational wavenumbers, cm⁻¹: 47, 55, 73, 138, 223, 233, 254, 262, 270, 309, 338, 373, 413, 427, 450, 508, 564, 614, 639, 767, 805, 847, 911, 937, 967, 981, 999, 1092, 1115, 1153, 1202, 1218, 1268, 1320, 1371, 1378, 1387, 1409, 1424, 1439, 1475, 1493, 1500, 1510, 1515, 1606, 1693, 1762, 3027, 3031, 3044, 3066, 3100, 3108, 3112, 3115, 3124, 3607, 3750, 3835
Zero-point energy: 5.062 eV
Entropy at 298.15 K (vibrations below 60 cm^-1 counted as 60): 440.3 J/(mol K)
Rotational constants (GHz): 1.653, 1.011, 0.731

22
C6H12N2O2
C -1.6364 0.9577 -0.3808
C -0.9704 -0.3659 -0.7342
C -2.0116 -1.4271 -1.0607
C -0.0700 -0.8662 0.4063
C 1.0790 0.0511 0.6611
N 1.1977 0.9049 1.6074
O 0.0955 0.9192 2.4591
C 2.2409 -0.0061 -0.2977
N 3.1998 0.9285 -0.1201
O 2.2695 -0.8477 -1.1771
H -2.2383 1.3180 -1.2148
H -2.2910 0.8366 0.4839
H -0.9037 1.7265 -0.1366
H -0.3364 -0.2221 -1.6124
H -1.5400 -2.3614 -1.3639
H -2.6621 -1.0960 -1.8701
H -2.6378 -1.6294 -0.1893
H 0.3423 -1.8352 0.1260
H -0.6561 -0.9768 1.3176
H 0.3451 1.5820 3.1074
H 3.1593 1.5369 0.6759
H 4.0246 0.8725 -0.6867

### CSc1ccccc1NC(=O)c1ncn[nH]1, C10H10N4OS

Vibrational wavenumbers, cm⁻¹: 35, 40, 61, 82, 102, 114, 155, 188, 198, 230, 241, 309, 322, 394, 433, 470, 525, 551, 602, 624, 670, 699, 709, 723, 743, 753, 773, 799, 843, 895, 897, 906, 973, 979, 983, 997, 1006, 1044, 1057, 1085, 1127, 1152, 1177, 1183, 1221, 1255, 1298, 1304, 1321, 1339, 1358, 1417, 1473, 1478, 1486, 1490, 1517, 1561, 1597, 1632, 1638, 1744, 3049, 3142, 3152, 3189, 3198, 3211, 3247, 3280, 3485, 3659
Zero-point energy: 5.368 eV
Entropy at 298.15 K (vibrations below 60 cm^-1 counted as 60): 505.9 J/(mol K)
Rotational constants (GHz): 0.885, 0.298, 0.231

26
C10H10N4OS
C -2.2943 -0.2613 1.8362
S -0.7646 -1.1386 2.2469
C -0.3919 -1.8522 0.6698
C -0.6429 -3.2033 0.4499
C -0.3480 -3.7905 -0.7745
C 0.1983 -3.0142 -1.7882
C 0.4669 -1.6650 -1.5910
C 0.1820 -1.0784 -0.3570
N 0.4449 0.2679 -0.0811
C 0.9186 1.2214 -0.9156
O 1.2148 1.1027 -2.0933
C 1.0563 2.5352 -0.2422
N 0.7292 2.8536 0.9978
C 1.0689 4.1672 1.0599
N 1.5781 4.6667 -0.0561
N 1.5588 3.6004 -0.8758
H -3.0585 -0.9665 1.5212
H -2.1224 0.4785 1.0578
H -2.6132 0.2448 2.7444
H -1.0750 -3.7848 1.2519
H -0.5487 -4.8398 -0.9337
H 0.4253 -3.4578 -2.7470
H 0.8959 -1.0636 -2.3746
H 0.2964 0.5579 0.8804
H 0.9407 4.7710 1.9398
H 1.8842 3.6489 -1.8260

### C(=N/c1cncnc1)/[C@H]1CCNC1, C9H12N4

Vibrational wavenumbers, cm⁻¹: 33, 38, 56, 85, 148, 217, 272, 338, 356, 414, 417, 527, 582, 600, 632, 642, 711, 743, 818, 846, 889, 905, 926, 933, 963, 978, 979, 996, 1001, 1037, 1056, 1110, 1126, 1130, 1152, 1196, 1209, 1218, 1228, 1243, 1260, 1272, 1310, 1325, 1350, 1367, 1397, 1414, 1442, 1449, 1461, 1499, 1516, 1531, 1594, 1616, 1704, 2968, 2974, 3062, 3083, 3097, 3105, 3108, 3122, 3163, 3179, 3198, 3545
Zero-point energy: 5.695 eV
Entropy at 298.15 K (vibrations below 60 cm^-1 counted as 60): 440.9 J/(mol K)
Rotational constants (GHz): 2.028, 0.421, 0.391

25
C9H12N4
C -1.4000 -0.2809 -0.1680
N -1.6626 0.7250 -0.9065
C -0.6248 1.5669 -1.3368
C 0.1331 2.3471 -0.4674
N 1.0702 3.1918 -0.8979
C 1.2435 3.2527 -2.2168
N 0.5671 2.5724 -3.1436
C -0.3731 1.7439 -2.6957
C -0.0645 -0.7812 0.2929
C 0.1275 -0.5127 1.8139
C 0.3292 -1.9003 2.4230
N -0.4380 -2.7449 1.5132
C -0.0136 -2.3159 0.1869
H -2.2534 -0.8683 0.1696
H -0.0335 2.2946 0.6024
H 2.0080 3.9283 -2.5743
H -0.9467 1.1930 -3.4304
H 0.7274 -0.3210 -0.2938
H -0.7682 -0.0522 2.2303
H 0.9656 0.1552 2.0007
H -0.0502 -1.9773 3.4395
H 1.3977 -2.1543 2.4282
H -0.2728 -3.7301 1.6672
H -0.6794 -2.7062 -0.5827
H 1.0116 -2.6255 -0.0540

### C(=N\c1cncnc1)/[C@H]1CCNC1, C9H12N4

Vibrational wavenumbers, cm⁻¹: 29, 40, 72, 101, 131, 209, 260, 285, 345, 419, 461, 505, 524, 631, 651, 676, 740, 750, 821, 839, 861, 876, 913, 924, 960, 972, 979, 989, 1004, 1025, 1055, 1061, 1124, 1133, 1138, 1193, 1199, 1211, 1213, 1253, 1270, 1314, 1320, 1332, 1364, 1366, 1390, 1398, 1446, 1465, 1484, 1490, 1500, 1516, 1596, 1621, 1693, 3020, 3046, 3055, 3073, 3085, 3106, 3119, 3138, 3164, 3180, 3199, 3504
Zero-point energy: 5.693 eV
Entropy at 298.15 K (vibrations below 60 cm^-1 counted as 60): 440.9 J/(mol K)
Rotational constants (GHz): 2.261, 0.385, 0.365

25
C9H12N4
C 0.5808 0.1046 0.7637
N 0.0106 0.6366 -0.2455
C 0.8291 1.1843 -1.2486
C 1.9418 0.5405 -1.7820
N 2.6823 1.0814 -2.7499
C 2.2914 2.2761 -3.1876
N 1.2294 2.9724 -2.7762
C 0.4989 2.4131 -1.8161
C -0.1830 -0.6289 1.8162
C -1.6661 -0.2329 1.8984
C -2.4222 -1.3770 1.1771
N -1.4187 -2.2237 0.5232
C -0.2554 -2.1238 1.3886
H 1.6723 0.1123 0.8627
H 2.2271 -0.4465 -1.4371
H 2.8912 2.7256 -3.9667
H -0.3756 2.9504 -1.4718
H 0.3383 -0.5195 2.7670
H -1.8306 0.7229 1.4086
H -1.9806 -0.1461 2.9368
H -2.9622 -1.9856 1.9027
H -3.1385 -1.0147 0.4443
H -1.1868 -1.8022 -0.3691
H 0.6433 -2.4792 0.8862
H -0.4168 -2.7398 2.2749